Computed enthalpies of isomers of C7H10O3 (isolated molecules, 298.15 K, machine-learned potential, ±0.8 kJ/mol)

isomer: relative enthalpy (kJ/mol)
C=CO[C@@H](C=O)/C=C/OC: 0.0
C=CO[C@@H](C=O)/C=C\OC: 7.7